Calculated bond strengths (gas phase, 298.15 K, ±2 kJ/mol)

**Fc1ccnc(-c2ccccc2)n1**

bond: radicals formed | bond dissociation enthalpy (kJ/mol)
C-H: Fc1c[c]nc(-c2ccccc2)n1 + hydrogen atom, [H] | 450.1
C-H: Fc1ccnc(-c2c[c]ccc2)n1 + hydrogen atom, [H] | 472.0
C-H: Fc1ccnc(-c2cc[c]cc2)n1 + hydrogen atom, [H] | 472.0
C-H: Fc1ccnc(-c2[c]cccc2)n1 + hydrogen atom, [H] | 477.1
C-H: Fc1[c]cnc(-c2ccccc2)n1 + hydrogen atom, [H] | 488.8
C-C: Fc1ccn[c]n1 + phenyl radical, [c]1ccccc1 | 496.9
C-F: fluorine atom, [F] + [c]1ccnc(-c2ccccc2)n1 | 526.6

**Fc1ccnc(Br)n1**

C-Br: Fc1ccn[c]n1 + bromine atom, [Br] | 324.8
C-H: Fc1c[c]nc(Br)n1 + hydrogen atom, [H] | 455.7
C-H: Fc1[c]cnc(Br)n1 + hydrogen atom, [H] | 490.5
C-F: fluorine atom, [F] + Brc1n[c]ccn1 | 527.6

**Fc1ccnc(C(F)(F)F)n1**

C-C: Fc1ccn[c]n1 + F[C](F)F | 431.2
C-H: Fc1c[c]nc(C(F)(F)F)n1 + hydrogen atom, [H] | 457.4
C-F: F[C](F)c1nccc(F)n1 + fluorine atom, [F] | 488.5
C-H: Fc1[c]cnc(C(F)(F)F)n1 + hydrogen atom, [H] | 489.8
C-F: fluorine atom, [F] + FC(F)(F)c1n[c]ccn1 | 528.0